Bond dissociation enthalpy by substituent, computed (gas phase, 298.15 K, ±0.5 kcal/mol)

substituent: molecule, product, bond dissociation enthalpy (kcal/mol)
methylsulfonyl: COC(=O)CC(C)CS(C)(=O)=O, [CH2]C(=O)OC + C[CH]CS(C)(=O)=O, 84.1
phenyl: COC(=O)CC(C)Cc1ccccc1, [CH2]C(=O)OC + C[CH]Cc1ccccc1, 85.9
acetoxy: COC(=O)CC(C)COC(C)=O, [CH2]C(=O)OC + C[CH]COC(C)=O, 86.4
cyano: COC(=O)CC(C)CC#N, [CH2]C(=O)OC + C[CH]CC#N, 87.2
hydroxy: COC(=O)CC(C)CO, [CH2]C(=O)OC + C[CH]CO, 86.4
isopropyl: COC(=O)CC(C)CC(C)C, [CH2]C(=O)OC + C[CH]CC(C)C, 84.2
carboxy: COC(=O)CC(C)CC(=O)O, [CH2]C(=O)OC + C[CH]CC(=O)O, 85.1
tert-butyl: COC(=O)CC(C)CC(C)(C)C, [CH2]C(=O)OC + C[CH]CC(C)(C)C, 82.7
vinyl: C=CCC(C)CC(=O)OC, C=CC[CH]C + [CH2]C(=O)OC, 85.6
hydroxymethyl: COC(=O)CC(C)CCO, [CH2]C(=O)OC + C[CH]CCO, 86.9
H: COC(=O)CC(C)C, [CH2]C(=O)OC + C[CH]C, 84.7
benzyl: COC(=O)CC(C)CCc1ccccc1, [CH2]C(=O)OC + C[CH]CCc1ccccc1, 84.8
mercapto: COC(=O)CC(C)CS, [CH2]C(=O)OC + C[CH]CS, 84.1
methoxy: COCC(C)CC(=O)OC, C[CH]COC + [CH2]C(=O)OC, 86.2
formyl: COC(=O)CC(C)CC=O, [CH2]C(=O)OC + C[CH]CC=O, 84.7
aminomethyl: COC(=O)CC(C)CCN, [CH2]C(=O)OC + C[CH]CCN, 84.0
methoxycarbonyl: COC(=O)CC(C)CC(=O)OC, [CH2]C(=O)OC + C[CH]CC(=O)OC, 85.2
acetamido: COC(=O)CC(C)CNC(C)=O, [CH2]C(=O)OC + C[CH]CNC(C)=O, 87.0
methyl: CCC(C)CC(=O)OC, C[CH]CC + [CH2]C(=O)OC, 84.3
ethyl: CCCC(C)CC(=O)OC, C[CH]CCC + [CH2]C(=O)OC, 84.4

carbamoyl: NCCCCC(N)=O, [CH2]CCN + [CH2]C(N)=O, 87.2
trifluoromethyl: NCCCCC(F)(F)F, [CH2]CCN + [CH2]C(F)(F)F, 93.0
dimethylamino: CN(C)CCCCN, [CH2]N(C)C + [CH2]CCN, 80.9
acetoxy: CC(=O)OCCCCN, [CH2]OC(C)=O + [CH2]CCN, 89.6
isopropyl: CC(C)CCCCN, [CH2]C(C)C + [CH2]CCN, 88.5
methylsulfonyl: CS(=O)(=O)CCCCN, [CH2]S(C)(=O)=O + [CH2]CCN, 93.3
cyano: N#CCCCCN, [CH2]C#N + [CH2]CCN, 84.1
H: CCCCN, [CH3] + [CH2]CCN, 89.2
benzyl: NCCCCCc1ccccc1, [CH2]CCN + [CH2]Cc1ccccc1, 89.4
chloro: NCCCCCl, [CH2]CCN + [CH2]Cl, 88.8
acetamido: CC(=O)NCCCCN, [CH2]NC(C)=O + [CH2]CCN, 84.2
phenyl: NCCCCc1ccccc1, [CH2]CCN + [CH2]c1ccccc1, 77.1
amino: NCCCCN, [CH2]N + [CH2]CCN, 81.5
carboxy: NCCCCC(=O)O, [CH2]CCN + [CH2]C(=O)O, 86.2
tert-butyl: CC(C)(C)CCCCN, [CH2]C(C)(C)C + [CH2]CCN, 88.4
methoxycarbonyl: COC(=O)CCCCN, [CH2]C(=O)OC + [CH2]CCN, 86.0
methylthio: CSCCCCN, [CH2]SC + [CH2]CCN, 81.6
bromo: NCCCCBr, [CH2]CCN + [CH2]Br, 90.3
nitro: NCCCC[N+](=O)[O-], [CH2]CCN + [CH2][N+](=O)[O-], 91.7
methoxy: COCCCCN, [CH2]OC + [CH2]CCN, 86.4